Bond strengths, computed (isolated molecules, 298.15 K, some bonds left out, from a machine-learned potential, ±2 kJ/mol):

**COc1ccc(C(O)(O)CC(F)F)cc1**

bond: radicals formed, bond dissociation enthalpy (kJ/mol)
- C-O: [CH3] + [O]c1ccc(C(O)(O)CC(F)F)cc1, 275
- C-C: COc1ccc([C](O)O)cc1 + [CH2]C(F)F, 348
- C-O: COc1ccc([C](O)CC(F)F)cc1 + [OH], 376
- C-C: [CH2]C(O)(O)c1ccc(OC)cc1 + F[CH]F, 408
- C-H: [CH2]Oc1ccc(C(O)(O)CC(F)F)cc1 + [H], 409
- C-C: COc1cc[c]cc1 + O[C](O)CC(F)F, 424
- C-O: C[O] + OC(O)(CC(F)F)c1cc[c]cc1, 428
- C-H: COc1ccc(C(O)(O)C[C](F)F)cc1 + [H], 430
- C-H: COc1ccc(C(O)(O)[CH]C(F)F)cc1 + [H], 433
- O-H: COc1ccc(C([O])(O)CC(F)F)cc1 + [H], 454
- C-H: COc1[c]cc(C(O)(O)CC(F)F)cc1 + [H], 471
- C-H: COc1c[c]c(C(O)(O)CC(F)F)cc1 + [H], 473
- C-F: COc1ccc(C(O)(O)C[CH]F)cc1 + [F], 507

**CS(=O)(=O)C=CC#N**

- C-S: [CH3] + N#CC=C[S](=O)=O, 306
- C-S: C[S](=O)=O + [CH]=CC#N, 333
- C-H: CS(=O)(=O)C=[C]C#N + [H], 449
- C-H: [CH2]S(=O)(=O)C=CC#N + [H], 450
- C-H: CS(=O)(=O)[C]=CC#N + [H], 483
- C-C: [CH]=CS(C)(=O)=O + [C]#N, 537

**C=Cc1nc(C2CC2)c[nH]1**

- N-H: C=CC1=NC(C2CC2)=C[N]1 + [H], 357
- C-H: C=Cc1nc([C]2CC2)c[nH]1 + [H], 422
- C-H: C=[C]c1nc(C2CC2)c[nH]1 + [H], 444
- C-H: C=Cc1nc(C2[CH]C2)c[nH]1 + [H], 460
- C-H: [CH]=Cc1nc(C2CC2)c[nH]1 + [H], 463
- C-C: C=Cc1n[c]c[nH]1 + [CH]1CC1, 500
- C-H: C=Cc1nc(C2CC2)[c][nH]1 + [H], 503
- C-C: [CH]=C + [c]1nc(C2CC2)c[nH]1, 512

**CC(=O)CNC(=O)c1cccc(Br)c1**

- C-C: C[C]=O + [CH2]NC(=O)c1cccc(Br)c1, 328
- C-Br: CC(=O)CNC(=O)c1c[c]ccc1 + [Br], 342
- C-C: [CH3] + O=[C]CNC(=O)c1cccc(Br)c1, 368
- C-N: [CH2]C(C)=O + [NH]C(=O)c1cccc(Br)c1, 380
- C-H: [CH2]C(=O)CNC(=O)c1cccc(Br)c1 + [H], 403
- C-N: CC(=O)C[NH] + O=[C]c1cccc(Br)c1, 410
- C-C: CC(=O)CN[C]=O + Brc1c[c]ccc1, 426
- N-H: CC(=O)C[N]C(=O)c1cccc(Br)c1 + [H], 454
- C-H: CC(=O)CNC(=O)c1[c]ccc(Br)c1 + [H], 468
- C-H: CC(=O)CNC(=O)c1[c]c(Br)ccc1 + [H], 471
- C-H: CC(=O)CNC(=O)c1c[c]cc(Br)c1 + [H], 472
- C-H: CC(=O)CNC(=O)c1cc[c]c(Br)c1 + [H], 478